Acidities, computed (gas phase, 298.15 K, ±2 kJ/mol):

**C=CC(OC=CN)C(=O)O**

ion formed	atom	deprotonation enthalpy (kJ/mol)
C=CC(OC=CN)C(=O)[O-]	O	1400
C=C[C-](OC=CN)C(=O)O	C	1460

**C=CC(OC=CO)C(C)=O**

ion formed	atom	deprotonation enthalpy (kJ/mol)
C=C[C-](OC=CO)C(C)=O	C	1444
C=CC(OC=C[O-])C(C)=O	O	1453
C=CC(OC=CO)C([CH2-])=O	C	1475